## Calculated electron affinities of radicals (gas phase, 298.15 K, machine-learned potential, ±0.4 kcal/mol)

radical	anion	electron affinity (kcal/mol)
Cc1ccc([NH])[nH]1	Cc1ccc([NH-])[nH]1	19.1
CC1=CC=C(N)[N]1	Cc1ccc(N)[n-]1	32.3